# Computed dissociation curves (gas phase, molecules kept rigid in the shapes that they have in contact, zero with the same shapes far apart, from a machine-learned potential, ±0.4 kJ/mol)

## hydrogen sulfide (S) and [SiH4], S···Si

distance (Å)	energy (kJ/mol)
3.44	-2
3.64	-5
3.84	-5
4.04	-5
4.24	-4
4.54	-3
4.84	-2
5.34	-1
5.84	-1
6.84	0
7.84	0
9.84	0

## C=CC(=O)CCl and benzonitrile (N#Cc1ccccc1), Cl···C

distance (Å)	energy (kJ/mol)
3.20	-15
3.40	-22
3.60	-23
3.80	-22
4.00	-20
4.30	-16
4.60	-12
5.10	-7
5.60	-4
6.60	-1
7.60	0
9.60	0

## O[C@@H](S)Cl and acetaldehyde (CC=O), H···O

distance (Å)	energy (kJ/mol)
1.38	-11
1.58	-34
1.78	-39
1.98	-36
2.18	-31
2.48	-23
2.78	-17
3.28	-10
3.78	-6
4.78	-3
5.78	-1
7.78	0

## c1cnc[nH]1 and butane (CCCC), C···C

distance (Å)	energy (kJ/mol)
3.20	-6
3.40	-13
3.60	-14
3.80	-13
4.00	-12
4.30	-9
4.60	-6
5.10	-4
5.60	-2
6.60	-1
7.60	0
9.60	0

## COC(C)=C=O and 2-pyridone (O=c1cccc[nH]1), O···H

distance (Å)	energy (kJ/mol)
1.51	-9
1.71	-30
1.91	-34
2.11	-32
2.31	-28
2.61	-20
2.91	-15
3.41	-8
3.91	-5
4.91	-2
5.91	-1
7.91	0

## CC(=S)P(C)C and methanethiol (CS), S···S

distance (Å)	energy (kJ/mol)
3.64	-14
3.84	-19
4.04	-20
4.24	-19
4.44	-17
4.74	-15
5.04	-12
5.54	-8
6.04	-5
7.04	-2
8.04	-1
10.04	0